**Calculated deprotonation enthalpies (gas phase, 298.15 K, ±2 kJ/mol)**

**NCN1CCC(C(=O)O)CC1**

ion formed: atom | deprotonation enthalpy (kJ/mol)
- NCN1CCC(C(=O)[O-])CC1: O | 1428
- NCN1CC[C-](C(=O)O)CC1: C | 1528
- [NH-]CN1CCC(C(=O)O)CC1: N | 1593

**NCN1CCC(C(F)(F)F)CC1**

- [NH-]CN1CCC(C(F)(F)F)CC1: N | 1609